Isomers (computed, gas phase, 298.15 K)

C11H21NS (±1 kJ/mol)

isomer,ΔH relative to the lowest isomer listed (kJ/mol)
CN(C)[C@H]1CCC[C@H]2CSCC[C@@H]21,0.0
CN(C)[C@H]1CCC[C@@H]2CSCC[C@@H]21,12.2
CN(C)[C@H]1CCC[C@@H]2CSCC[C@H]21,21.1
CN(C)[C@H]1CCC[C@H]2CSCC[C@H]21,31.4

C6H11N (±0.7 kJ/mol)

isomer,ΔH relative to the lowest isomer listed (kJ/mol)
C=CC/C=C/CN,0.0
C=CC/C=C\CN,6.8

C9H12N2OSi (±2 kJ/mol)

isomer,ΔH relative to the lowest isomer listed (kJ/mol)
N#Cc1ccc([SiH2]OCCN)cc1,0.0
C[Si](C)(C)c1cnc2nocc2c1,130.0

C8H10F2O2 (±2 kJ/mol)

isomer,ΔH relative to the lowest isomer listed (kJ/mol)
C=C(C)[C@H]1COC(=O)[C@@H]1C(F)F,0.0
C=CC[C@H]1COC(=O)[C@@H]1C(F)F,8.8
C=C(C)/C=C/C(=O)OCC(F)F,41.2
O=C(O)C/C=C/[C@H]1C[C@H]1C(F)F,50.9
C=CC(C=C)OC(=O)CC(F)F,76.2
CC(=O)O/C=C\[C@H]1C[C@@H]1C(F)F,79.3
CC#C[C@H](CC(F)F)OC(C)=O,97.8
C=CCC(=O)/C=C/[C@H](O)C(F)F,111.9
C=C(CO/C=C/C(F)F)C(C)=O,130.6
O=C(/C=C/[C@H](O)C1CC1)C(F)F,155.2
C=C[C@H](C=O)OC/C=C/C(F)F,190.4
C=C(CO/C=C/[C@H]1CO1)C(F)F,258.2